Electron affinities of radicals (computed, isolated molecules, 298.15 K, from a machine-learned potential, ±0.5 kcal/mol)

| radical | anion | electron affinity (kcal/mol) |
| --- | --- | --- |
| [CH2]C(=O)OCOC(=O)CC=O | [CH2-]C(=O)OCOC(=O)CC=O | 55.9 |
| CC(=O)OCOC(=O)[CH]C=O | CC(=O)OCOC(=O)[CH-]C=O | 72.7 |
| C=Cc1ccc(P([O])(=O)O)o1 | C=Cc1ccc(P(=O)([O-])O)o1 | 97.0 |